## Conformers (computed, isolated molecules, atoms numbered as in the SMILES, hydrogens last, ±0.1 kcal/mol)

### C1COC[C@@H]2CCO[C@H]2C1

{"conformer": "1", "shape": "differs in other angles", "energy_above_the_lowest_kcal_per_mol": 0.00}
{"conformer": "2", "shape": "differs in other angles", "energy_above_the_lowest_kcal_per_mol": 1.20}
{"conformer": "3", "shape": "differs in other angles", "energy_above_the_lowest_kcal_per_mol": 3.93}

### O=C(CCC(=O)[N+](=O)[O-])c1ccccc1

{"conformer": "1", "shape": "O1-C2-C3-C4 2°; C2-C3-C4-C5 -64°; C3-C4-C5-O6 -28°; C4-C5-N7-O8 15°; O1-C2-C10-C11 -1°", "energy_above_the_lowest_kcal_per_mol": 0.00}
{"conformer": "2", "shape": "O1-C2-C3-C4 4°; C2-C3-C4-C5 -62°; C3-C4-C5-O6 -36°; C4-C5-N7-O8 -163°; O1-C2-C10-C11 180°", "energy_above_the_lowest_kcal_per_mol": 0.01}
{"conformer": "3", "shape": "O1-C2-C3-C4 6°; C2-C3-C4-C5 -61°; C3-C4-C5-O6 -43°; C4-C5-N7-O8 -161°; O1-C2-C10-C11 -1°", "energy_above_the_lowest_kcal_per_mol": 0.01}
{"conformer": "4", "shape": "O1-C2-C3-C4 -13°; C2-C3-C4-C5 41°; C3-C4-C5-O6 -141°; C4-C5-N7-O8 19°; O1-C2-C10-C11 5°", "energy_above_the_lowest_kcal_per_mol": 0.64}
{"conformer": "5", "shape": "O1-C2-C3-C4 0°; C2-C3-C4-C5 180°; C3-C4-C5-O6 0°; C4-C5-N7-O8 0°; O1-C2-C10-C11 0°", "energy_above_the_lowest_kcal_per_mol": 1.12}

### CS[C@@H]1O[C@@H]1c1ccc(Cl)cc1

{"conformer": "1", "shape": "C1-S2-C3-O4 -85°; O4-C5-C6-C7 -7°", "energy_above_the_lowest_kcal_per_mol": 0.00}
{"conformer": "2", "shape": "C1-S2-C3-O4 150°; O4-C5-C6-C7 170°", "energy_above_the_lowest_kcal_per_mol": 1.30}

### CS[C@@H]1O[C@H]1c1ccc(Cl)cc1

{"conformer": "1", "shape": "C1-S2-C3-O4 -80°; O4-C5-C6-C7 18°", "energy_above_the_lowest_kcal_per_mol": 0.00}
{"conformer": "2", "shape": "C1-S2-C3-O4 168°; O4-C5-C6-C7 -162°", "energy_above_the_lowest_kcal_per_mol": 1.75}